**Bond dissociation enthalpies of N=CO, calculated (gas phase, 298.15 K, from a machine-learned potential, ±1.5 kJ/mol)**

| bond | radicals formed | bond dissociation enthalpy (kJ/mol) |
| --- | --- | --- |
| C-O | [CH]=N + hydroxyl radical, [OH] | 452.5 |
| N-H | [N]=CO + hydrogen atom, [H] | 417.3 |
| C-H | N=[C]O + hydrogen atom, [H] | 427.9 |
| O-H | N=C[O] + hydrogen atom, [H] | 428.6 |